Geometry, computed (gas phase, Å, at the energy minimum):

34
C16H15NO2
N 2.605 0.142 2.479
C 3.739 2.347 1.821
O 0.835 1.965 -0.458
C 2.476 1.569 2.102
C -2.849 0.559 -1.908
C -4.156 -3.251 -0.626
H 4.271 2.642 2.726
H -2.324 -3.344 0.468
H -5.915 -2.877 -1.826
H -3.471 1.145 -2.572
C 3.554 0.552 0.163
H 3.569 -0.127 2.637
C -4.549 -1.246 -1.918
C -2.495 -1.489 -0.620
C 4.576 1.413 0.925
C -4.964 -2.483 -1.495
C -1.645 1.046 -1.478
C -2.949 -2.764 -0.198
C 0.455 0.857 -0.169
H -5.167 -0.657 -2.583
H -1.289 2.019 -1.785
H 1.599 2.058 2.499
C -1.252 -0.967 -0.191
C 2.377 0.494 1.103
O 1.160 0.002 0.602
C -3.306 -0.718 -1.492
H -4.495 -4.223 -0.300
C -0.836 0.274 -0.611
H 5.227 1.967 0.254
H 5.220 0.780 1.536
H 3.465 3.254 1.281
H 3.933 -0.438 -0.090
H 3.235 1.048 -0.753
H -0.632 -1.549 0.476
SMILES: O=C(O[C@@]12CCC[C@@H]1N2)c1ccc2ccccc2c1

25
C6H15ClO2Si
H 2.383 -1.269 -2.011
H 2.430 -2.681 -0.937
C -1.198 -0.922 1.802
H -1.559 -0.581 2.773
H 1.705 0.636 2.044
Si -0.466 0.497 0.849
H 0.472 1.600 2.845
H -2.031 -1.373 1.264
H -1.335 2.545 -0.244
Cl -1.718 -1.535 -1.706
C 1.780 -1.959 -1.422
C -1.765 1.744 0.359
C 0.871 1.317 1.870
H -2.565 1.273 -0.214
H 1.892 1.137 -0.484
O 1.333 0.885 -1.224
O 1.091 -1.280 -0.380
H -0.445 -1.693 1.966
H 1.253 2.227 1.403
H 1.082 -2.491 -2.071
H 0.088 -0.551 -2.844
H -1.011 0.656 -2.164
H -2.215 2.197 1.244
C 0.415 -0.103 -0.753
C -0.490 -0.274 -1.966
SMILES: CO[C@@](O)(CCl)[Si](C)(C)C

24
C7H14O2S
C -0.409 -0.098 0.013
H 0.117 -0.455 -2.078
H -1.750 -0.762 1.615
O 0.035 2.787 -0.717
C 0.276 -0.913 -1.104
H -1.671 -3.188 0.492
H -0.519 2.961 0.054
H -0.173 -1.550 1.592
C 0.522 0.884 0.690
C -1.461 -2.238 0.003
H 1.356 -0.948 -0.942
H 1.494 1.485 -1.161
H -2.380 -1.904 -0.482
H 0.427 -3.038 -0.669
H -1.242 0.468 -0.410
O -0.214 1.539 1.716
C 1.053 1.942 -0.280
H 1.370 0.334 1.117
S 2.380 2.854 0.618
C -0.976 -1.156 0.961
C -0.327 -2.336 -1.024
H -0.669 -2.695 -1.992
H 0.394 2.118 2.189
H 2.366 3.910 -0.201
SMILES: O[C@@H](S)[C@@H](O)C1CCCC1

41
C17H19NO2S2
C 0.798 -0.198 1.463
N 0.592 3.287 0.892
S -1.556 1.900 -0.318
C 0.346 -2.533 0.690
H -1.505 -1.276 -0.862
H 0.495 3.837 -2.176
C -0.601 -1.500 -1.413
H -1.775 -2.145 2.465
H 1.663 -0.190 0.814
H 0.880 1.941 -0.637
H -2.273 -0.144 3.793
C 1.740 -2.002 -2.821
O 1.484 3.150 3.163
S 1.466 2.385 1.960
C -0.499 -1.131 -2.747
C 0.673 -1.380 -3.457
H -0.655 -4.056 1.878
H -0.272 -4.540 0.223
C -0.610 -3.713 0.844
C -0.280 3.624 -1.442
C -0.607 0.974 3.055
H 0.753 -1.089 -4.495
H 2.471 -2.851 -0.989
H -1.617 -3.446 0.522
H -0.814 1.863 3.634
C -0.017 -1.331 1.543
C -1.412 -0.149 3.140
C 1.634 -2.373 -1.483
C 0.466 -2.128 -0.766
H -1.213 2.097 -2.722
C 0.498 0.933 2.204
C -1.123 -1.288 2.385
H 2.656 -2.194 -3.361
O 2.660 1.989 1.291
C 0.136 2.670 -0.320
H -1.334 -0.643 -3.233
C -1.473 2.786 -1.921
H -2.376 3.332 -2.174
H -0.113 3.833 1.372
H 1.338 -2.862 1.013
H -0.626 4.560 -1.006
SMILES: C[C@@H](c1ccccc1)c1cccc(S(=O)(=O)N[C@@H]2CCS2)c1

32
C9H20O2S
H 2.669 1.338 -1.290
H 1.089 -1.394 1.641
C 0.338 1.916 2.193
H 2.610 2.085 0.323
H -1.436 -1.048 1.445
C -0.077 1.012 0.030
H -0.957 -2.403 -2.012
H 0.796 -2.594 -1.902
H 0.963 1.673 3.047
S 0.578 2.501 -0.900
H -0.413 -0.145 -1.705
H -3.265 1.697 -0.387
C 0.176 -0.249 -0.792
H 1.992 -2.029 0.263
H -0.706 1.959 2.493
O 0.554 0.870 1.251
H -2.357 0.621 -1.461
H -1.963 2.353 -1.397
H -0.267 -3.644 -0.961
H 0.632 2.879 1.774
C 1.029 -2.051 0.778
C -2.286 1.493 -0.810
O -1.432 1.261 0.294
C -0.098 -1.633 -0.167
C 2.345 2.207 -0.724
C -1.431 -1.701 0.576
H -1.607 -2.725 0.909
H 2.841 3.090 -1.122
H 1.219 -0.230 -1.111
H 0.860 -3.071 1.125
H -2.262 -1.411 -0.069
C -0.134 -2.626 -1.331
SMILES: COC(CC(C)(C)C)(OC)SC

39
C12H17BO6S3
H -4.176 3.850 -0.855
H -3.797 -0.701 -0.443
S 3.784 -0.436 3.013
O -0.526 -2.767 0.229
H 2.026 1.003 3.610
H 4.633 -2.165 1.669
H 2.986 -2.538 2.177
H -2.261 -2.566 -2.817
H 1.418 -0.631 3.349
B -2.214 3.778 -0.748
O -3.413 4.424 -0.802
H 1.019 -1.454 0.929
C 1.703 -0.670 0.601
C 3.633 -1.751 1.785
H 0.625 0.922 1.579
C -0.781 1.649 -0.837
O 1.845 0.950 -1.442
O -1.078 4.517 -0.709
H 0.079 2.293 -0.953
O -2.966 -2.773 -0.159
S -1.651 -2.377 -0.568
C -1.427 -2.932 -2.223
C -2.957 -0.034 -0.566
C -3.137 1.345 -0.589
C -1.685 -0.585 -0.679
H -4.147 1.725 -0.484
C 3.111 -1.249 0.445
O 1.159 -1.385 -1.877
H -1.253 5.460 -0.737
C 1.645 0.533 1.538
H 2.293 1.323 1.157
C -2.058 2.213 -0.725
C -0.577 0.274 -0.818
H -0.469 -2.582 -2.591
H 3.079 -2.078 -0.263
H 3.781 -0.484 0.050
H -1.456 -4.019 -2.160
S 1.133 -0.225 -1.031
C 2.076 0.142 2.946
SMILES: CS(=O)(=O)c1ccc(B(O)O)cc1S(=O)(=O)C1CCSCC1